Bond dissociation enthalpies (calculated, isolated molecules, 298.15 K, machine-learned potential, ±0.4 kcal/mol)

BrCc1ccco1

bond: radicals formed | bond dissociation enthalpy (kcal/mol)
C-Br: [Br] + [CH2]c1ccco1 | 54.5
C-H: Br[CH]c1ccco1 + [H] | 86.3
C-C: [CH2]Br + [c]1ccco1 | 110.9
C-H: BrCc1cc[c]o1 + [H] | 120.1
C-H: BrCc1c[c]co1 + [H] | 120.2
C-H: BrCc1[c]cco1 + [H] | 120.2

BrCc1cccs1

C-Br: [Br] + [CH2]c1cccs1 | 55.2
C-H: Br[CH]c1cccs1 + [H] | 85.5
C-C: [CH2]Br + [c]1cccs1 | 106.9
C-H: BrCc1c[c]cs1 + [H] | 115.7
C-H: BrCc1[c]ccs1 + [H] | 115.8
C-H: BrCc1cc[c]s1 + [H] | 117.8

BrCc1ccncc1

C-Br: [Br] + [CH2]c1ccncc1 | 58.4
C-H: Br[CH]c1ccncc1 + [H] | 88.3
C-C: [CH2]Br + [c]1ccncc1 | 101.4
C-H: BrCc1c[c]ncc1 + [H] | 107.5
C-H: BrCc1[c]cncc1 + [H] | 113.7

C#CCCBr

C-Br: C#CC[CH2] + [Br] | 71.3
C-C: C#C[CH2] + [CH2]Br | 78.3
C-H: C#C[CH]CBr + [H] | 88.4
C-H: C#CC[CH]Br + [H] | 99.8
C-C: [C]#C + [CH2]CBr | 122.3
C-H: [C]#CCCBr + [H] | 133.5

C=C(C)CBr

C-Br: [CH2]C(=C)C + [Br] | 58.1
C-H: C=C(C)[CH]Br + [H] | 87.1
C-H: [CH2]C(=C)CBr + [H] | 89.7
C-C: C=[C]CBr + [CH3] | 98.6
C-C: C=[C]C + [CH2]Br | 98.8
C-H: [CH]=C(C)CBr + [H] | 112.5

CC(C)(C)CBr

C-Br: [CH2]C(C)(C)C + [Br] | 72.3
C-C: [CH3] + C[C](C)CBr | 83.1
C-C: C[C](C)C + [CH2]Br | 87.8
C-H: CC(C)(C)[CH]Br + [H] | 99.4
C-H: [CH2]C(C)(C)CBr + [H] | 102.1

CC(C)CBr

C-Br: [CH2]C(C)C + [Br] | 71.8
C-C: [CH3] + C[CH]CBr | 85.4
C-C: C[CH]C + [CH2]Br | 88.7
C-H: C[C](C)CBr + [H] | 92.5
C-H: CC(C)[CH]Br + [H] | 99.2
C-H: [CH2]C(C)CBr + [H] | 101.8

CN(C)CBr

C-Br: [CH2]N(C)C + [Br] | 69.2
C-N: [CH3] + C[N]CBr | 85.1
C-N: C[N]C + [CH2]Br | 86.1
C-H: [CH2]N(C)CBr + [H] | 94.4
C-H: CN(C)[CH]Br + [H] | 98.5